Relaxed molecules: calculated positions (Å); atoms in the order of the SMILES, hydrogens last

atom x y z
N1 -2.09 0.17 -1.25
C2 -0.63 0.06 -1.21
C3 -0.09 1.06 -0.24
C4 0.73 0.83 0.79
C5 1.26 -0.47 1.17
N6 2.07 -0.52 2.16
Br7 2.66 -2.27 2.54
H8 -2.47 -0.41 -1.99
H9 -2.49 -0.16 -0.38
H10 -0.27 -0.95 -0.99
H11 -0.26 0.31 -2.21
H12 -0.44 2.07 -0.41
H13 1.05 1.66 1.41
H14 0.96 -1.36 0.61

Bonds of each atom but hydrogen, with their lengths:
N1: C2 1.46, H8 1.01, H9 1.01
C2: N1 1.46, C3 1.49, H10 1.09, H11 1.10
C3: C2 1.49, C4 1.34, H12 1.08
C4: C3 1.34, C5 1.45, H13 1.08
C5: C4 1.45, N6 1.28, H14 1.09
N6: C5 1.28, Br7 1.89
Br7: N6 1.89

Double bonds: C3=C4, C5=N6

SMILES: NC/C=C\C=N\Br

---

atom x y z
C1 1.83 -3.46 -2.75
O2 0.68 -2.64 -2.86
C3 0.26 -2.03 -1.72
C4 -0.89 -1.25 -1.85
C5 -1.41 -0.59 -0.75
C6 -0.79 -0.68 0.50
C7 -1.35 0.07 1.69
C8 -1.18 1.58 1.53
Br9 -2.14 2.46 3.00
C10 0.26 2.03 1.51
C11 0.44 3.50 1.19
O12 -0.12 3.73 -0.09
C13 0.35 -1.45 0.61
C14 0.89 -2.13 -0.49
H15 2.70 -2.88 -2.43
H16 2.00 -3.87 -3.74
H17 1.66 -4.28 -2.04
H18 -1.37 -1.18 -2.82
H19 -2.31 0.01 -0.86
H20 -2.41 -0.15 1.81
H21 -0.84 -0.24 2.60
H22 -1.70 1.93 0.64
H23 0.73 1.80 2.47
H24 0.77 1.45 0.74
H25 -0.06 4.11 1.95
H26 1.51 3.74 1.20
H27 -0.15 4.68 -0.24
H28 0.85 -1.54 1.57
H29 1.77 -2.73 -0.36

Bonds of each atom but hydrogen, with their lengths:
C1: O2 1.42, H15 1.09, H16 1.08, H17 1.10
O2: C1 1.42, C3 1.36
C3: O2 1.36, C4 1.40, C14 1.39
C4: C3 1.40, C5 1.38, H18 1.08
C5: C4 1.38, C6 1.40, H19 1.09
C6: C5 1.40, C7 1.51, C13 1.38
C7: C6 1.51, C8 1.53, H20 1.09, H21 1.09
C8: C7 1.53, Br9 1.96, C10 1.51, H22 1.09
Br9: C8 1.96
C10: C8 1.51, C11 1.52, H23 1.09, H24 1.09
C11: C10 1.52, O12 1.42, H25 1.10, H26 1.10
O12: C11 1.42, H27 0.96
C13: C6 1.38, C14 1.40, H28 1.09
C14: C3 1.39, C13 1.40, H29 1.07

Aromatic bonds: C3:C4, C3:C14, C4:C5, C5:C6, C6:C13, C13:C14

SMILES: COc1ccc(C[C@@H](Br)CCO)cc1

---

atom x y z
C1 0.93 -3.70 3.34
C2 -0.54 -3.45 3.06
C3 -0.85 -2.12 2.45
C4 0.03 -1.18 2.12
C5 -0.43 0.09 1.52
O6 -1.58 0.40 1.31
O7 0.62 0.89 1.24
C8 0.30 2.15 0.61
C9 0.17 2.01 -0.87
C10 -1.08 1.81 -1.47
C11 -1.19 1.67 -2.85
C12 -0.06 1.72 -3.66
N13 -0.17 1.52 -5.04
C14 1.19 1.92 -3.07
C15 1.29 2.06 -1.69
H16 1.52 -3.66 2.42
H17 1.34 -2.96 4.02
H18 1.08 -4.68 3.78
H19 -0.93 -4.22 2.40
H20 -1.11 -3.54 3.99
H21 -1.90 -1.91 2.25
H22 1.09 -1.29 2.27
H23 1.14 2.79 0.87
H24 -0.61 2.54 1.06
H25 -1.96 1.76 -0.85
H26 -2.17 1.52 -3.29
H27 -1.07 1.76 -5.42
H28 0.58 1.93 -5.57
H29 2.07 1.96 -3.69
H30 2.27 2.21 -1.25

Bonds of each atom but hydrogen, with their lengths:
C1: C2 1.52, H16 1.09, H17 1.09, H18 1.08
C2: C1 1.52, C3 1.50, H19 1.09, H20 1.09
C3: C2 1.50, C4 1.33, H21 1.09
C4: C3 1.33, C5 1.48, H22 1.08
C5: C4 1.48, O6 1.21, O7 1.35
O6: C5 1.21
O7: C5 1.35, C8 1.44
C8: O7 1.44, C9 1.49, H23 1.09, H24 1.09
C9: C8 1.49, C10 1.40, C15 1.39
C10: C9 1.40, C11 1.39, H25 1.08
C11: C10 1.39, C12 1.39, H26 1.08
C12: C11 1.39, N13 1.40, C14 1.40
N13: C12 1.40, H27 1.01, H28 1.01
C14: C12 1.40, C15 1.39, H29 1.08
C15: C9 1.39, C14 1.39, H30 1.08

Double bonds: C3=C4, C5=O6
Aromatic bonds: C9:C10, C9:C15, C10:C11, C11:C12, C12:C14, C14:C15

SMILES: CC/C=C/C(=O)OCc1ccc(N)cc1